## Bond lengths and angles, computed (isolated molecules, atoms numbered as in the SMILES, hydrogens last)

### FC(F)C[C@H]([SiH3])Cl

bond: length (Å)
F1-C2: 1.362
C2-F3: 1.358
C2-C4: 1.506
C4-C5: 1.520
C5-Si6: 1.885
C5-Cl7: 1.806

angle: value (degrees)
F1-C2-F3: 107.1
F1-C2-C4: 109.6
F3-C2-C4: 109.4
C2-C4-C5: 113.1
C4-C5-Si6: 113.5
C4-C5-Cl7: 110.1
Si6-C5-Cl7: 106.8

### FC[C@H](Cl)C(F)(F)F

bond: length (Å)
F1-C2: 1.375
C2-C3: 1.515
C3-Cl4: 1.768
C3-C5: 1.519
C5-F6: 1.327
C5-F7: 1.332
C5-F8: 1.340

angle: value (degrees)
F1-C2-C3: 108.7
C2-C3-Cl4: 110.8
C2-C3-C5: 111.0
Cl4-C3-C5: 109.6
C3-C5-F6: 112.0
C3-C5-F7: 112.0
C3-C5-F8: 109.3
F6-C5-F7: 108.2
F6-C5-F8: 107.6
F7-C5-F8: 107.5

### FC[C@H](Cl)CC(F)(F)F

bond: length (Å)
F1-C2: 1.385
C2-C3: 1.516
C3-Cl4: 1.785
C3-C5: 1.516
C5-C6: 1.507
C6-F7: 1.340
C6-F8: 1.333
C6-F9: 1.338

angle: value (degrees)
F1-C2-C3: 108.8
C2-C3-Cl4: 106.0
C2-C3-C5: 111.1
Cl4-C3-C5: 112.1
C3-C5-C6: 114.7
C5-C6-F7: 111.4
C5-C6-F8: 113.2
C5-C6-F9: 110.2
F7-C6-F8: 107.2
F7-C6-F9: 107.3
F8-C6-F9: 107.2

### FC[C@H](Cl)C[SiH3]

bond: length (Å)
F1-C2: 1.386
C2-C3: 1.514
C3-Cl4: 1.795
C3-C5: 1.516
C5-Si6: 1.879

angle: value (degrees)
F1-C2-C3: 108.5
C2-C3-Cl4: 106.0
C2-C3-C5: 113.2
Cl4-C3-C5: 111.1
C3-C5-Si6: 115.1

### FCC[C@H](Cl)[C@H]1CO1

bond: length (Å)
F1-C2: 1.390
C2-C3: 1.508
C3-C4: 1.516
C4-Cl5: 1.797
C4-C6: 1.499
C6-C7: 1.457
C7-O8: 1.435
O8-C6: 1.426

angle: value (degrees)
F1-C2-C3: 109.3
C2-C3-C4: 113.4
C3-C4-Cl5: 110.5
C3-C4-C6: 111.9
Cl5-C4-C6: 107.6
C4-C6-C7: 120.9
C4-C6-O8: 114.2
C7-C6-O8: 59.7
C6-C7-O8: 59.1
C7-O8-C6: 61.2

### FCC[C@H](Cl)[C@@H]1CO1

bond: length (Å)
F1-C2: 1.391
C2-C3: 1.508
C3-C4: 1.519
C4-Cl5: 1.796
C4-C6: 1.496
C6-C7: 1.463
C7-O8: 1.430
O8-C6: 1.420

angle: value (degrees)
F1-C2-C3: 109.1
C2-C3-C4: 113.4
C3-C4-Cl5: 110.1
C3-C4-C6: 111.6
Cl5-C4-C6: 108.8
C4-C6-C7: 119.7
C4-C6-O8: 116.5
C7-C6-O8: 59.5
C6-C7-O8: 58.8
C7-O8-C6: 61.8